**Calculated reaction enthalpies from bond strengths (isolated molecules, 298.15 K, bond dissociation enthalpies in kJ/mol, from a machine-learned potential, ±2 kJ/mol)**

NC1C=CC=CC=C1 + bromine (BrBr) → BrC1C=CC=CC=C1 + NBr
Broken: C-N in NC1C=CC=CC=C1 255.4, Br-Br in bromine (BrBr) 192.5
Formed: C-Br in BrC1C=CC=CC=C1 188.1, N-Br in NBr 217.8
ΔH = 447.9 - 405.9 = 42.0 kJ/mol